Calculated positions (Å), molecules relaxed and distorted. Atoms in the order of the SMILES, hydrogens last

**C#CCC(=O)/C=C(\O)CC#N**

Relaxed:
atom x y z
C1 -1.012 2.812 1.547
C2 -1.174 1.641 1.776
C3 -1.358 0.219 2.036
C4 -0.803 -0.724 0.980
O5 -1.096 -1.921 1.076
C6 0.051 -0.221 -0.068
C7 0.562 -1.085 -0.981
O8 0.319 -2.385 -0.980
C9 1.469 -0.700 -2.114
C10 1.782 0.725 -2.155
N11 2.029 1.852 -2.179
H12 -0.868 3.844 1.344
H13 -0.879 -0.057 2.977
H14 -2.416 -0.020 2.149
H15 0.281 0.830 -0.125
H16 -0.280 -2.544 -0.201
H17 2.393 -1.271 -2.027
H18 1.000 -0.996 -3.053

100.8 kJ/mol higher:
atom x y z
C1 -0.997 2.829 1.580
C2 -1.184 1.647 1.725
C3 -1.395 0.213 2.075
C4 -0.859 -0.783 0.966
O5 -1.033 -1.905 1.063
C6 0.110 -0.219 -0.082
C7 0.569 -1.010 -1.016
O8 0.301 -2.401 -1.020
C9 1.485 -0.688 -2.079
C10 1.775 0.746 -2.138
N11 2.014 1.848 -2.221
H12 -0.863 3.801 1.316
H13 -0.914 -0.092 2.950
H14 -2.467 -0.082 2.155
H15 0.257 0.849 -0.107
H16 -0.268 -2.563 -0.209
H17 2.408 -1.213 -2.080
H18 0.973 -1.057 -3.007

**C=C[C@@H](O/C=C/c1ccc(F)cc1)B(O)O**

Relaxed:
atom x y z
C1 2.278 0.015 -2.903
C2 2.282 0.737 -1.784
C3 1.270 1.797 -1.473
O4 0.716 1.614 -0.154
C5 -0.016 0.479 0.017
C6 -0.460 0.120 1.225
C7 -1.283 -1.058 1.498
C8 -1.375 -1.530 2.811
C9 -2.128 -2.654 3.131
C10 -2.796 -3.308 2.114
F11 -3.531 -4.395 2.408
C12 -2.744 -2.870 0.803
C13 -1.993 -1.743 0.503
B14 1.888 3.265 -1.478
O15 2.429 3.734 -2.630
O16 1.870 4.025 -0.357
H17 3.051 -0.709 -3.109
H18 1.507 0.148 -3.651
H19 3.061 0.595 -1.044
H20 0.461 1.744 -2.211
H21 -0.202 -0.094 -0.883
H22 -0.173 0.730 2.072
H23 -0.841 -1.011 3.596
H24 -2.199 -3.019 4.144
H25 -3.297 -3.400 0.041
H26 -1.978 -1.385 -0.516
H27 2.767 4.626 -2.529
H28 1.435 3.551 0.358

67.2 kJ/mol higher:
atom x y z
C1 2.278 0.015 -2.903
C2 2.282 0.737 -1.784
C3 1.270 1.797 -1.473
O4 0.716 1.614 -0.154
C5 -0.016 0.479 0.017
C6 -0.460 0.120 1.225
C7 -1.283 -1.058 1.498
C8 -1.375 -1.530 2.811
C9 -2.137 -2.697 3.252
C10 -2.796 -3.308 2.114
F11 -3.531 -4.395 2.408
C12 -2.744 -2.870 0.803
C13 -1.993 -1.743 0.503
B14 1.888 3.265 -1.478
O15 2.429 3.734 -2.630
O16 1.870 4.025 -0.357
H17 3.051 -0.709 -3.109
H18 1.507 0.148 -3.651
H19 3.061 0.595 -1.044
H20 0.461 1.744 -2.211
H21 -0.202 -0.094 -0.883
H22 -0.173 0.730 2.072
H23 -0.841 -1.011 3.596
H24 -2.199 -3.019 4.144
H25 -3.297 -3.400 0.041
H26 -1.978 -1.385 -0.516
H27 2.767 4.626 -2.529
H28 1.435 3.551 0.358

**C=CCCC(=S)OCc1cccs1**

Relaxed:
atom x y z
C1 -2.082 -0.160 0.511
C2 -1.849 1.085 0.097
C3 -1.922 1.517 -1.333
C4 -0.560 1.988 -1.873
C5 0.453 0.883 -1.771
S6 0.511 -0.386 -2.798
O7 1.236 1.072 -0.712
C8 2.193 0.050 -0.350
C9 1.598 -0.945 0.583
C10 1.600 -0.869 1.951
C11 0.932 -1.958 2.568
C12 0.440 -2.843 1.649
S13 0.773 -2.354 0.047
H14 -1.988 -0.436 1.552
H15 -2.361 -0.937 -0.190
H16 -1.552 1.838 0.820
H17 -2.625 2.346 -1.442
H18 -2.278 0.693 -1.953
H19 -0.205 2.844 -1.298
H20 -0.663 2.274 -2.917
H21 2.577 -0.407 -1.258
H22 2.981 0.599 0.159
H23 2.068 -0.057 2.489
H24 0.827 -2.084 3.634
H25 -0.104 -3.754 1.835

314.0 kJ/mol higher:
atom x y z
C1 -2.082 -0.160 0.511
C2 -1.849 1.085 0.097
C3 -1.922 1.517 -1.333
C4 -0.560 1.988 -1.873
C5 0.453 0.883 -1.771
S6 0.511 -0.386 -2.798
O7 1.236 1.072 -0.712
C8 2.193 0.050 -0.350
C9 1.598 -0.945 0.583
C10 1.600 -0.869 1.951
C11 0.963 -1.921 2.248
C12 0.440 -2.843 1.649
S13 0.773 -2.354 0.047
H14 -1.988 -0.436 1.552
H15 -2.361 -0.937 -0.190
H16 -1.552 1.838 0.820
H17 -2.625 2.346 -1.442
H18 -2.278 0.693 -1.953
H19 -0.205 2.844 -1.298
H20 -0.663 2.274 -2.917
H21 2.577 -0.407 -1.258
H22 2.981 0.599 0.159
H23 2.068 -0.057 2.489
H24 0.827 -2.084 3.634
H25 -0.104 -3.754 1.835